**Deprotonation enthalpies (computed, gas phase, 298.15 K, machine-learned potential, ±2 kJ/mol)**

**CP(C)COCCN**

| ion formed | atom | deprotonation enthalpy (kJ/mol) |
| --- | --- | --- |
| CP(C)COCC[NH-] | N | 1628.3 |

**CN(C)c1ccc2nc(C=O)[nH]c2c1**

| ion formed | atom | deprotonation enthalpy (kJ/mol) |
| --- | --- | --- |
| CN(C)c1ccc2nc(C=O)[n-]c2c1 | N | 1412.4 |

**O=C1CCCN1Cl**

| ion formed | atom | deprotonation enthalpy (kJ/mol) |
| --- | --- | --- |
| O=C1[CH-]CCN1Cl | C | 1521.4 |

**ON=Cc1cc(O)[nH]n1**

| ion formed | atom | deprotonation enthalpy (kJ/mol) |
| --- | --- | --- |
| [O-]c1cc(C=NO)n[nH]1 | O | 1367.8 |
| ON=Cc1cc(O)[n-]n1 | N | 1403.1 |
| [O-]N=Cc1cc(O)[nH]n1 | O | 1495.9 |